## Conformers (computed, gas phase, atoms numbered as in the SMILES, hydrogens last, ±0.4 kJ/mol)

### C/N=C(/CN)c1ccc(N)cc1

conformer,shape,ΔE (kJ/mol)
1,N2-C3-C4-N5 1°; C3-C4-N5-H18 56°; N2-C3-C6-C7 -125°; C8-C9-N10-H22 157°,0.00
2,N2-C3-C4-N5 116°; C3-C4-N5-H18 58°; N2-C3-C6-C7 126°; C8-C9-N10-H22 -157°,3.65
3,N2-C3-C4-N5 -90°; C3-C4-N5-H18 -180°; N2-C3-C6-C7 -49°; C8-C9-N10-H22 157°,5.46
4,N2-C3-C4-N5 108°; C3-C4-N5-H18 -70°; N2-C3-C6-C7 126°; C8-C9-N10-H22 -27°,9.59

### C/N=C(\CN)c1ccc(N)cc1

conformer,shape,ΔE (kJ/mol)
1,N2-C3-C4-N5 108°; C3-C4-N5-H18 55°; N2-C3-C6-C7 -10°; C8-C9-N10-H22 26°,0.00
2,N2-C3-C4-N5 -103°; C3-C4-N5-H18 -54°; N2-C3-C6-C7 -175°; C8-C9-N10-H22 26°,0.05
3,N2-C3-C4-N5 106°; C3-C4-N5-H18 -63°; N2-C3-C6-C7 -8°; C8-C9-N10-H22 26°,1.46
4,N2-C3-C4-N5 -84°; C3-C4-N5-H18 -174°; N2-C3-C6-C7 -11°; C8-C9-N10-H22 157°,2.66
5,N2-C3-C4-N5 77°; C3-C4-N5-H18 -55°; N2-C3-C6-C7 -19°; C8-C9-N10-H22 27°,3.48

### C/N=C(\CNC(C)=O)B(O)O

conformer,shape,ΔE (kJ/mol)
1,N2-C3-C4-N5 -120°; C3-C4-N5-C6 82°; C4-N5-C6-C7 -174°; N2-C3-B9-O10 179°; C3-B9-O10-H21 179°; hydrogen bond O11-H···N2 2.21 Å,0.00
2,N2-C3-C4-N5 105°; C3-C4-N5-C6 98°; C4-N5-C6-C7 178°; N2-C3-B9-O10 2°; C3-B9-O10-H21 0°; hydrogen bond O10-H···N2 2.16 Å; hydrogen bond O11-H···O8 1.82 Å,3.00
3,N2-C3-C4-N5 -100°; C3-C4-N5-C6 -95°; C4-N5-C6-C7 -180°; N2-C3-B9-O10 -5°; C3-B9-O10-H21 2°; hydrogen bond O10-H···N2 2.17 Å; hydrogen bond O11-H···O8 1.81 Å,3.09
4,N2-C3-C4-N5 -104°; C3-C4-N5-C6 -98°; C4-N5-C6-C7 -180°; N2-C3-B9-O10 179°; C3-B9-O10-H21 -7°; hydrogen bond O10-H···O8 1.82 Å; hydrogen bond O11-H···N2 2.16 Å,4.89
5,N2-C3-C4-N5 -61°; C3-C4-N5-C6 -55°; C4-N5-C6-C7 -180°; N2-C3-B9-O10 -170°; C3-B9-O10-H21 -180°; hydrogen bond O11-H···N2 2.24 Å,13.63

### C/N=C(\CNC(C)=O)C(C)=O

conformer,shape,ΔE (kJ/mol)
1,N2-C3-C4-N5 -116°; C3-C4-N5-C6 84°; C4-N5-C6-C7 -174°; N2-C3-C9-C10 0°,0.00
2,N2-C3-C4-N5 -116°; C3-C4-N5-C6 83°; C4-N5-C6-C7 -173°; N2-C3-C9-C10 0°,0.07
3,N2-C3-C4-N5 -115°; C3-C4-N5-C6 86°; C4-N5-C6-C7 -175°; N2-C3-C9-C10 -3°,0.10
4,N2-C3-C4-N5 -114°; C3-C4-N5-C6 88°; C4-N5-C6-C7 -177°; N2-C3-C9-C10 -2°,0.25

### C/N=C(\CNC(C)=O)COC

conformer,shape,ΔE (kJ/mol)
1,N2-C3-C4-N5 -97°; C3-C4-N5-C6 107°; C4-N5-C6-C7 -174°; N2-C3-C9-O10 137°; C3-C9-O10-C11 177°; hydrogen bond N5-H···O10 2.28 Å,0.00
2,N2-C3-C4-N5 -176°; C3-C4-N5-C6 128°; C4-N5-C6-C7 -179°; N2-C3-C9-O10 -122°; C3-C9-O10-C11 72°; hydrogen bond N5-H···O10 2.14 Å,0.11
3,N2-C3-C4-N5 98°; C3-C4-N5-C6 -109°; C4-N5-C6-C7 176°; N2-C3-C9-O10 -138°; C3-C9-O10-C11 -175°; hydrogen bond N5-H···O10 2.27 Å,1.31
4,N2-C3-C4-N5 106°; C3-C4-N5-C6 -99°; C4-N5-C6-C7 174°; N2-C3-C9-O10 -124°; C3-C9-O10-C11 74°,2.04
5,N2-C3-C4-N5 -166°; C3-C4-N5-C6 99°; C4-N5-C6-C7 -173°; N2-C3-C9-O10 -126°; C3-C9-O10-C11 177°; hydrogen bond N5-H···O10 2.27 Å,2.85

### C/N=C(/CNC(C)=O)[S@](C)=O

conformer,shape,ΔE (kJ/mol)
1,N2-C3-C4-N5 26°; C3-C4-N5-C6 68°; C4-N5-C6-C7 -169°; N2-C3-S9-C10 -88°,0.00
2,N2-C3-C4-N5 133°; C3-C4-N5-C6 -86°; C4-N5-C6-C7 177°; N2-C3-S9-C10 -83°; hydrogen bond N5-H···O11 2.18 Å,1.72
3,N2-C3-C4-N5 -115°; C3-C4-N5-C6 111°; C4-N5-C6-C7 180°; N2-C3-S9-C10 -82°; hydrogen bond N5-H···O11 2.14 Å,4.68